# Torsional energies of ClC[C@@H]1C=C(c2ccccc2)C1 (computed, isolated molecules, the rest relaxed at each angle, atoms numbered as in the SMILES, hydrogens last, ±0.004 eV)

| C4-C5-C6-C7 angle (degrees) | energy (eV) |
| --- | --- |
| 0 | 0.000 |
| 30 | 0.037 |
| 60 | 0.129 |
| 90 | 0.188 |
| 120 | 0.126 |
| 150 | 0.035 |
| 180 | 0.000 |
| 210 | 0.036 |
| 240 | 0.128 |
| 270 | 0.187 |
| 300 | 0.126 |
| 330 | 0.035 |